# Computed reaction enthalpies from bond strengths (gas phase, 298.15 K, bond dissociation enthalpies in kcal/mol, from a machine-learned potential, ±0.5 kcal/mol)

NC(=O)NC=O + methane, C -> acetamide, CC(N)=O + formamide, NC=O: ΔH 8.6 kcal/mol
  broken: C-N in NC(=O)NC=O 105.0, C-H in methane, C 104.7
  formed: C-C in acetamide, CC(N)=O 87.7, N-H in formamide, NC=O 113.4

N#CCCCCC(N)=O + hydrogen, [H][H] -> CCC(N)=O + CCC#N: ΔH -7.9 kcal/mol
  broken: C-C in N#CCCCCC(N)=O 92.5, H-H in hydrogen, [H][H] 104.1
  formed: C-H in CCC(N)=O 101.6, C-H in CCC#N 102.9

OCc1nnc(O)s1 + methane, C -> Cc1nnc(CO)s1 + water, O: ΔH -7.0 kcal/mol
  broken: C-O in OCc1nnc(O)s1 114.5, C-H in methane, C 104.7
  formed: C-C in Cc1nnc(CO)s1 107.6, O-H in water, O 118.6